Computed bond dissociation enthalpies (gas phase, 298.15 K, ±0.5 kcal/mol):

C=C(O)Cc1ccccc1

bond	radicals formed	bond dissociation enthalpy (kcal/mol)
C-H	[CH]=C(O)Cc1ccccc1 + hydrogen atom ([H])	113.5
C-H	C=C(O)Cc1cc[c]cc1 + hydrogen atom ([H])	112.9
C-H	C=C(O)Cc1[c]cccc1 + hydrogen atom ([H])	112.8
C-H	C=C(O)Cc1c[c]ccc1 + hydrogen atom ([H])	112.6
C-O	C=[C]Cc1ccccc1 + hydroxyl radical ([OH])	109.6
C-C	[CH2]C(=C)O + phenyl radical ([c]1ccccc1)	90.8
C-C	C=[C]O + benzyl radical ([CH2]c1ccccc1)	89.9
O-H	C=C([O])Cc1ccccc1 + hydrogen atom ([H])	85.1
C-H	C=C(O)[CH]c1ccccc1 + hydrogen atom ([H])	83.3

CC(CC#N)OS(C)(=O)=O

bond	radicals formed	bond dissociation enthalpy (kcal/mol)
C-C	[CH2]C(C)OS(C)(=O)=O + [C]#N	121.8
C-H	[CH2]S(=O)(=O)OC(C)CC#N + hydrogen atom ([H])	105.1
C-H	[CH2]C(CC#N)OS(C)(=O)=O + hydrogen atom ([H])	103.8
C-H	C[C](CC#N)OS(C)(=O)=O + hydrogen atom ([H])	99.5
C-H	CC([CH]C#N)OS(C)(=O)=O + hydrogen atom ([H])	95.5
C-C	methyl radical ([CH3]) + CS(=O)(=O)O[CH]CC#N	92.5
C-O	C[CH]CC#N + CS([O])(=O)=O	90.0
C-C	C[CH]OS(C)(=O)=O + [CH2]C#N	82.8
O-S	CC([O])CC#N + C[S](=O)=O	82.8
C-S	CC(CC#N)O[S](=O)=O + methyl radical ([CH3])	79.8

CS(=O)(=O)CC(S)Cl

bond	radicals formed	bond dissociation enthalpy (kcal/mol)
C-H	[CH2]S(=O)(=O)CC(S)Cl + hydrogen atom ([H])	104.7
C-H	CS(=O)(=O)[CH]C(S)Cl + hydrogen atom ([H])	100.1
C-H	CS(=O)(=O)C[C](S)Cl + hydrogen atom ([H])	90.2
S-H	CS(=O)(=O)CC([S])Cl + hydrogen atom ([H])	88.2
C-C	[CH2]S(C)(=O)=O + S[CH]Cl	84.3
C-Cl	CS(=O)(=O)C[CH]S + chlorine atom ([Cl])	73.6
C-S	methyl radical ([CH3]) + O=[S](=O)CC(S)Cl	71.7
C-S	C[S](=O)=O + [CH2]C(S)Cl	69.6
C-S	CS(=O)(=O)C[CH]Cl + sulfanyl radical ([SH])	68.1

CC(=O)CC1OC1C#N

bond	radicals formed	bond dissociation enthalpy (kcal/mol)
C-C	CC(=O)CC1[CH]O1 + [C]#N	122.4
C-H	CC(=O)C[C]1OC1C#N + hydrogen atom ([H])	104.5
C-H	CC(=O)CC1O[C]1C#N + hydrogen atom ([H])	100.7
C-H	[CH2]C(=O)CC1OC1C#N + hydrogen atom ([H])	97.4
C-H	CC(=O)[CH]C1OC1C#N + hydrogen atom ([H])	92.2
C-C	[CH2]C(C)=O + N#CC1[CH]O1	92.1
C-C	methyl radical ([CH3]) + N#CC1OC1C[C]=O	86.5
C-C	acetyl radical (C[C]=O) + [CH2]C1OC1C#N	81.6

C=Cc1cnccn1

bond	radicals formed	bond dissociation enthalpy (kcal/mol)
C-C	vinyl radical ([CH]=C) + [c]1cnccn1	112.7
C-H	[CH]=Cc1cnccn1 + hydrogen atom ([H])	111.6
C-H	C=Cc1cn[c]cn1 + hydrogen atom ([H])	107.9
C-H	C=Cc1cnc[c]n1 + hydrogen atom ([H])	107.0
C-H	C=Cc1[c]nccn1 + hydrogen atom ([H])	106.5
C-H	C=[C]c1cnccn1 + hydrogen atom ([H])	105.7

CN(C)CCCCCN(C)C

bond	radicals formed	bond dissociation enthalpy (kcal/mol)
C-H	CN(C)CC[CH]CCN(C)C + hydrogen atom ([H])	99.1
C-H	CN(C)C[CH]CCCN(C)C + hydrogen atom ([H])	98.4
C-H	[CH2]N(C)CCCCCN(C)C + hydrogen atom ([H])	92.3
C-H	CN(C)[CH]CCCCN(C)C + hydrogen atom ([H])	91.6
C-C	[CH2]CN(C)C + [CH2]CCN(C)C	88.2
C-C	[CH2]N(C)C + [CH2]CCCN(C)C	80.3
C-N	C[N]C + [CH2]CCCCN(C)C	78.8
C-N	methyl radical ([CH3]) + C[N]CCCCCN(C)C	77.6

CC(C)(C)C1CCC(=O)C(CO)C1

bond	radicals formed	bond dissociation enthalpy (kcal/mol)
O-H	CC(C)(C)C1CCC(=O)C(C[O])C1 + hydrogen atom ([H])	107.1
C-H	[CH2]C(C)(C)C1CCC(=O)C(CO)C1 + hydrogen atom ([H])	101.8
C-H	CC(C)(C)C1[CH]C(CO)C(=O)CC1 + hydrogen atom ([H])	98.2
C-H	CC(C)(C)C1[CH]CC(=O)C(CO)C1 + hydrogen atom ([H])	98.1
C-H	CC(C)(C)[C]1CCC(=O)C(CO)C1 + hydrogen atom ([H])	97.8
C-O	[CH2]C1CC(C(C)(C)C)CCC1=O + hydroxyl radical ([OH])	97.5
C-H	CC(C)(C)C1CCC(=O)C([CH]O)C1 + hydrogen atom ([H])	95.6
C-H	CC(C)(C)C1C[CH]C(=O)C(CO)C1 + hydrogen atom ([H])	94.5
C-H	CC(C)(C)C1CCC(=O)[C](CO)C1 + hydrogen atom ([H])	89.3
C-C	methyl radical ([CH3]) + C[C](C)C1CCC(=O)C(CO)C1	85.7
C-C	tert-butyl radical (C[C](C)C) + O=C1CC[CH]CC1CO	83.6
C-C	CC(C)(C)C1C[CH]C(=O)CC1 + [CH2]O	80.1

CC(=O)CC=CCC#N

bond	radicals formed	bond dissociation enthalpy (kcal/mol)
C-H	CC(=O)CC=[C]CC#N + hydrogen atom ([H])	109.5
C-H	CC(=O)C[C]=CCC#N + hydrogen atom ([H])	107.8
C-C	[CH2]C=CCC(C)=O + [C]#N	105.5
C-H	[CH2]C(=O)CC=CCC#N + hydrogen atom ([H])	96.4
C-C	[CH2]C(C)=O + [CH]=CCC#N	95.8
C-C	[CH]=CCC(C)=O + [CH2]C#N	93.8
C-C	methyl radical ([CH3]) + N#CCC=CC[C]=O	84.6
C-H	CC(=O)[CH]C=CCC#N + hydrogen atom ([H])	82.9
C-H	CC(=O)CC=C[CH]C#N + hydrogen atom ([H])	80.8
C-C	acetyl radical (C[C]=O) + [CH2]C=CCC#N	68.5